Reaction energies, computed (gas phase, 298.15 K, ±0.02 eV)

reaction	type	heat of reaction (eV)	ΔG (eV)
CC(=O)C(N)CS + O → CC(O)(O)C(N)CS	hydration of the carbonyl group	-0.311	0.212
CC(=O)C(N)CS + C → CC(C)=O + NCCS	exchange of groups with methane	0.231	0.098
CC(=O)C(N)CS + ClCl → CC(=O)C(N)(Cl)CS + Cl	chlorination of a saturated carbon	-1.500	-1.469
CC(=O)C(N)CS + CO → COC(C)(O)C(N)CS	addition of methanol to the carbonyl group	-0.512	0.061
CC(=O)C(N)CS + C → CC(=O)C(C)N + CS	exchange of groups with methane	0.213	0.067
CC(=O)C(N)CS + [H][H] → CC(O)C(N)CS	hydrogenation of the C=O bond	-0.645	-0.258
CC(=O)C(N)CS + CN → CN=C(C)C(N)CS + O	imine formation with methylamine	-0.023	-0.010
CC(=O)C(N)CS + C#N → CC(O)(C#N)C(N)CS	addition of hydrogen cyanide to the carbonyl group	-0.574	-0.083